Enthalpies of homolysis, computed (gas phase, 298.15 K, machine-learned potential, ±0.02 eV)

**NC(=O)CC=NCCO**

bond,radicals formed,enthalpy of homolysis (eV)
C-N,[NH2] + O=[C]CC=NCCO,4.363
C-C,N[C]=O + [CH2]C=NCCO,3.334
C-C,[CH2]C(N)=O + [CH]=NCCO,3.831
C-N,[N]=CCC(N)=O + [CH2]CO,3.427
C-C,[CH2]N=CCC(N)=O + [CH2]O,3.327
C-O,[CH2]CN=CCC(N)=O + [OH],4.157
N-H,[NH]C(=O)CC=NCCO + [H],4.939
C-H,NC(=O)[CH]C=NCCO + [H],3.761
C-H,NC(=O)C[C]=NCCO + [H],4.244
C-H,NC(=O)CC=N[CH]CO + [H],3.821
C-H,NC(=O)CC=NC[CH]O + [H],4.175
O-H,NC(=O)CC=NCC[O] + [H],4.591

**NC(=O)CC=NCCl**

bond,radicals formed,enthalpy of homolysis (eV)
C-N,[NH2] + O=[C]CC=NCCl,4.371
C-C,N[C]=O + [CH2]C=NCCl,3.220
C-C,[CH2]C(N)=O + [CH]=NCCl,3.870
C-N,[N]=CCC(N)=O + [CH2]Cl,3.223
C-Cl,[CH2]N=CCC(N)=O + [Cl],3.096
N-H,[NH]C(=O)CC=NCCl + [H],4.941
C-H,NC(=O)[CH]C=NCCl + [H],3.742
C-H,NC(=O)C[C]=NCCl + [H],4.234
C-H,NC(=O)CC=N[CH]Cl + [H],3.750

**NC(=O)CC=NCF**

bond,radicals formed,enthalpy of homolysis (eV)
C-N,[NH2] + O=[C]CC=NCF,4.348
C-C,N[C]=O + [CH2]C=NCF,3.324
C-C,[CH2]C(N)=O + [CH]=NCF,3.910
C-N,[N]=CCC(N)=O + [CH2]F,3.567
C-F,[CH2]N=CCC(N)=O + [F],4.516
N-H,[NH]C(=O)CC=NCF + [H],4.913
C-H,NC(=O)[CH]C=NCF + [H],3.739
C-H,NC(=O)C[C]=NCF + [H],4.309
C-H,NC(=O)CC=N[CH]F + [H],3.710

**NC(=O)CC=NCO**

bond,radicals formed,enthalpy of homolysis (eV)
C-N,[NH2] + O=[C]CC=NCO,4.351
C-C,N[C]=O + [CH2]C=NCO,3.327
C-C,[CH2]C(N)=O + [CH]=NCO,3.817
C-N,[N]=CCC(N)=O + [CH2]O,3.301
C-O,[CH2]N=CCC(N)=O + [OH],3.667
N-H,[NH]C(=O)CC=NCO + [H],4.928
C-H,NC(=O)[CH]C=NCO + [H],3.723
C-H,NC(=O)C[C]=NCO + [H],4.219
C-H,NC(=O)CC=N[CH]O + [H],3.375
O-H,NC(=O)CC=NC[O] + [H],4.510